Calculated bond strengths (isolated molecules, 298.15 K, ±2 kJ/mol)

c1cnc2c3c(ccc2c1)CCN3:

bond  radicals formed                bond dissociation enthalpy (kJ/mol)
C-H   [CH]1CNc2c1ccc1cccnc21 + [H]   346
N-H   c1cnc2c3c(ccc2c1)CC[N]3 + [H]  361
C-H   [CH]1Cc2ccc3cccnc3c2N1 + [H]   375
C-H   [c]1ccc2ccc3c(c2n1)NCC3 + [H]  446
C-H   [c]1ccnc2c3c(ccc12)CCN3 + [H]  469
C-H   [c]1cc2cccnc2c2c1CCN2 + [H]    472
C-H   [c]1cnc2c3c(ccc2c1)CCN3 + [H]  474
C-H   [c]1cc2c(c3ncccc13)NCC2 + [H]  475

c1cnc2cc(CNc3nnc4ccccc4n3)nnc2c1:

bond  radicals formed                            bond dissociation enthalpy (kJ/mol)
C-N   [CH2]c1cc2ncccc2nn1 + [NH]c1nnc2ccccc2n1   313
C-H   [CH](Nc1nnc2ccccc2n1)c1cc2ncccc2nn1 + [H]  324
C-C   [c]1cc2ncccc2nn1 + [CH2]Nc1nnc2ccccc2n1    395
N-H   c1cnc2cc(C[N]c3nnc4ccccc4n3)nnc2c1 + [H]   429
C-H   [c]1ccc2nnc(CNc3nnc4ccccc4n3)cc2n1 + [H]   446
C-N   [NH]Cc1cc2ncccc2nn1 + [c]1nnc2ccccc2n1     461
C-H   [c]1ccc2nnc(NCc3cc4ncccc4nn3)nc2c1 + [H]   471
C-H   [c]1ccc2nc(NCc3cc4ncccc4nn3)nnc2c1 + [H]   475
C-H   [c]1cnc2cc(CNc3nnc4ccccc4n3)nnc2c1 + [H]   475
C-H   [c]1c(CNc2nnc3ccccc3n2)nnc2cccnc12 + [H]   478
C-H   [c]1cccc2nnc(NCc3cc4ncccc4nn3)nc12 + [H]   480
C-H   [c]1cccc2nc(NCc3cc4ncccc4nn3)nnc12 + [H]   480
C-H   [c]1ccnc2cc(CNc3nnc4ccccc4n3)nnc12 + [H]   481

c1cnc2cc[nH]c2c1:

bond  radicals formed           bond dissociation enthalpy (kJ/mol)
N-H   C1=Cc2ncccc2[N]1 + [H]    396
C-H   [c]1ccc2[nH]ccc2n1 + [H]  450
C-H   [c]1ccnc2cc[nH]c12 + [H]  470
C-H   [c]1cnc2cc[nH]c2c1 + [H]  475
C-H   [c]1cc2ncccc2[nH]1 + [H]  498
C-H   [c]1c[nH]c2cccnc12 + [H]  505

c1cnc2cncc(CSc3ccncn3)c2c1:

bond  radicals formed                      bond dissociation enthalpy (kJ/mol)
C-S   [CH2]c1cncc2ncccc12 + [S]c1ccncn1    269
C-H   [CH](Sc1ccncn1)c1cncc2ncccc12 + [H]  352
C-S   [S]Cc1cncc2ncccc12 + [c]1ccncn1      363
C-C   [c]1cncc2ncccc12 + [CH2]Sc1ccncn1    406
C-H   [c]1ccc2c(CSc3ccncn3)cncc2n1 + [H]   446
C-H   [c]1cc(SCc2cncc3ncccc23)ncn1 + [H]   449
C-H   [c]1ncc(CSc2ccncn2)c2cccnc12 + [H]   451
C-H   [c]1nccc(SCc2cncc3ncccc23)n1 + [H]   455
C-H   [c]1ncc2ncccc2c1CSc1ccncn1 + [H]     457
C-H   [c]1ccnc2cncc(CSc3ccncn3)c12 + [H]   467
C-H   [c]1cnc2cncc(CSc3ccncn3)c2c1 + [H]   474
C-H   [c]1cncnc1SCc1cncc2ncccc12 + [H]     480

c1cnc2cnoc2c1:

bond  radicals formed        bond dissociation enthalpy (kJ/mol)
C-H   [c]1ccc2oncc2n1 + [H]  455
C-H   [c]1cnc2cnoc2c1 + [H]  476
C-H   [c]1ccnc2cnoc12 + [H]  479
C-H   [c]1noc2cccnc12 + [H]  491

c1cnc2cnsc2c1:

bond  radicals formed        bond dissociation enthalpy (kJ/mol)
C-H   [c]1ccc2sncc2n1 + [H]  451
C-H   [c]1nsc2cccnc12 + [H]  465
C-H   [c]1ccnc2cnsc12 + [H]  471
C-H   [c]1cnc2cnsc2c1 + [H]  476

c1cnc2cocc2n1:

bond  radicals formed        bond dissociation enthalpy (kJ/mol)
C-H   [c]1cnc2cocc2n1 + [H]  444
C-H   [c]1occ2nccnc12 + [H]  502

c1cnc2cscc2n1:

bond  radicals formed        bond dissociation enthalpy (kJ/mol)
C-H   [c]1cnc2cscc2n1 + [H]  443
C-H   [c]1scc2nccnc12 + [H]  497